Geometry, calculated (isolated molecules, Å, at the energy minimum)

CC(=O)C[C@H](N)Cc1ccccc1, C11H15NO

28
CC(=O)C[C@H](N)Cc1ccccc1 C11H15NO
C 4.6204 -0.6852 0.2000
C 3.2911 -0.1902 -0.3075
O 3.2129 0.5901 -1.2330
C 2.0663 -0.7197 0.4046
C 0.7624 -0.0860 -0.0446
N 0.7810 1.3321 0.3018
C -0.4159 -0.7615 0.6576
C -1.7425 -0.2190 0.2009
C -2.2520 -0.5653 -1.0524
C -3.4526 -0.0336 -1.5055
C -4.1675 0.8553 -0.7077
C -3.6728 1.2052 0.5425
C -2.4677 0.6716 0.9912
H 4.6083 -1.7683 0.3178
H 5.4129 -0.3878 -0.4794
H 4.8058 -0.2553 1.1851
H 2.2007 -0.5670 1.4794
H 2.0426 -1.8024 0.2438
H 0.6574 -0.2481 -1.1252
H 1.4524 1.8046 -0.2903
H -0.1237 1.7423 0.1036
H -0.3707 -1.8351 0.4615
H -0.3061 -0.6134 1.7338
H -1.7019 -1.2586 -1.6766
H -3.8326 -0.3137 -2.4778
H -5.1027 1.2678 -1.0576
H -4.2226 1.8921 1.1701
H -2.0829 0.9488 1.9640

Rotational constants (GHz): 2.374, 0.324, 0.319

C=C[C@H](CF)OC/C=C/[C@H]1CO1, C9H13FO2

25
C=C[C@H](CF)OC/C=C/[C@H]1CO1 C9H13FO2
C 2.7006 2.0092 -2.0237
C 1.8176 2.0163 -1.0276
C 0.3654 1.6735 -1.1911
C -0.4888 2.8912 -0.9290
F -1.8095 2.6250 -1.2367
O -0.0413 0.6867 -0.2638
C 0.4601 -0.5955 -0.5717
C -0.0062 -1.5880 0.4380
C -0.8081 -1.3009 1.4606
C -1.2516 -2.3147 2.4416
C -2.2054 -3.3708 2.0839
O -0.8128 -3.6552 2.2318
H 2.4086 1.7351 -3.0293
H 3.7339 2.2797 -1.8626
H 2.1261 2.2799 -0.0215
H 0.1769 1.3280 -2.2154
H -0.4350 3.1650 0.1247
H -0.1565 3.7228 -1.5489
H 0.1209 -0.8951 -1.5725
H 1.5560 -0.5829 -0.5979
H 0.3509 -2.6034 0.3123
H -1.1621 -0.2888 1.6068
H -1.2279 -2.0068 3.4818
H -2.8424 -3.8025 2.8451
H -2.5693 -3.4078 1.0651

Rotational constants (GHz): 1.715, 0.363, 0.315

C=C[C@H](CF)OC/C=C/[C@@H]1CO1, C9H13FO2

25
C=C[C@H](CF)OC/C=C/[C@@H]1CO1 C9H13FO2
C -1.1103 -3.5465 0.0364
C -0.1979 -2.7648 0.6098
C 0.9466 -2.1376 -0.1311
C 2.2643 -2.6309 0.4168
F 3.3058 -2.1937 -0.3790
O 0.9489 -0.7298 0.0145
C -0.0927 -0.0980 -0.7120
C 0.1259 1.3741 -0.6557
C -0.7893 2.2374 -0.2161
C -0.5768 3.6928 -0.1882
C -1.2701 4.5395 0.7853
O -1.7045 4.4962 -0.5718
H -1.0680 -3.7697 -1.0220
H -1.9189 -3.9827 0.6041
H -0.2588 -2.5337 1.6681
H 0.8878 -2.4026 -1.1945
H 2.4197 -2.2410 1.4227
H 2.2818 -3.7199 0.4299
H -0.0632 -0.4439 -1.7531
H -1.0723 -0.3578 -0.3002
H 1.0878 1.7309 -1.0067
H -1.7535 1.8873 0.1372
H 0.3690 4.0447 -0.5844
H -1.9439 4.0768 1.4959
H -0.8174 5.4729 1.0939

Rotational constants (GHz): 1.780, 0.308, 0.276

C=C[C@H](CF)OC/C=C\[C@H]1CO1, C9H13FO2

25
C=C[C@H](CF)OC/C=C\[C@H]1CO1 C9H13FO2
C 2.1422 -0.3272 -3.1509
C 2.0158 -0.4355 -1.8303
C 1.2391 0.5328 -0.9873
C 2.1607 1.2437 -0.0251
F 1.4615 2.2107 0.6738
O 0.2677 -0.1196 -0.1932
C -0.8011 -0.6497 -0.9453
C -1.9012 -1.1556 -0.0700
C -2.1465 -0.9218 1.2225
C -1.3980 -0.0766 2.1705
C -2.1372 0.6369 3.2175
O -1.4205 -0.5520 3.5315
H 2.7241 -1.0354 -3.7227
H 1.6657 0.4791 -3.6936
H 2.4853 -1.2553 -1.2972
H 0.7546 1.2779 -1.6306
H 2.9679 1.7327 -0.5683
H 2.5685 0.5354 0.6962
H -1.1984 0.1225 -1.6193
H -0.4472 -1.4686 -1.5810
H -2.6020 -1.7932 -0.5969
H -3.0152 -1.4001 1.6618
H -0.4496 0.3265 1.8554
H -3.2160 0.5436 3.2574
H -1.7202 1.5490 3.6250

Rotational constants (GHz): 1.436, 0.501, 0.398

C=C[C@H](CF)OC/C=C\[C@@H]1CO1, C9H13FO2

25
C=C[C@H](CF)OC/C=C\[C@@H]1CO1 C9H13FO2
C -2.1966 1.9711 2.2491
C -0.9179 1.9003 1.8900
C -0.4325 1.2934 0.6060
C 0.2885 2.3583 -0.1964
F 0.9601 1.7874 -1.2749
O -1.5293 0.7689 -0.1129
C -1.2096 -0.3286 -0.9680
C -0.8346 -1.5471 -0.1827
C 0.3626 -2.1421 -0.1815
C 1.5521 -1.7051 -0.9342
C 2.5325 -2.6900 -1.4008
O 2.7989 -1.9062 -0.2423
H -2.4818 2.4246 3.1868
H -2.9718 1.5697 1.6143
H -0.1461 2.3025 2.5362
H 0.2840 0.4966 0.8392
H -0.4297 3.0743 -0.5925
H 1.0315 2.8680 0.4164
H -2.1263 -0.5164 -1.5245
H -0.4359 -0.0468 -1.6793
H -1.6154 -1.9535 0.4489
H 0.5200 -3.0199 0.4352
H 1.5024 -0.7599 -1.4584
H 3.1432 -2.4588 -2.2640
H 2.3517 -3.7407 -1.2095

Rotational constants (GHz): 1.447, 0.513, 0.458

C=C(/C=C/[C@H]1C[C@H]([C@H](O)[C@H](O)CC)CCCC[C@H]1C(C)=O)C(N)=O, C19H31NO4

55
C=C(/C=C/[C@H]1C[C@H]([C@H](O)[C@H](O)CC)CCCC[C@H]1C(C)=O)C(N)=O C19H31NO4
C -5.1458 2.7504 -1.0999
C -4.0762 2.4511 -0.3491
C -3.0590 1.5152 -0.8371
C -2.1351 0.8655 -0.1159
C -1.1590 -0.1121 -0.7091
C 0.2429 0.5272 -0.6288
C 1.4346 -0.3798 -0.9187
C 2.7302 0.4179 -0.9645
O 3.7855 -0.5101 -1.1587
C 3.0245 1.2791 0.2654
O 4.3333 1.8459 0.0964
C 3.0345 0.5168 1.5757
C 3.3093 1.4223 2.7676
C 1.2607 -1.1806 -2.2207
C 1.3368 -2.6898 -2.0174
C 0.4488 -3.2232 -0.8934
C -1.0098 -2.7441 -0.9212
C -1.3942 -1.5043 -0.0743
C -0.9237 -1.6422 1.3635
C -1.2648 -2.9337 2.0680
O -0.3323 -0.7566 1.9464
C -3.9853 3.1466 0.9835
N -2.7287 3.4205 1.4242
O -4.9755 3.4734 1.6099
H -5.2724 2.3164 -2.0820
H -5.9028 3.4225 -0.7250
H -3.1183 1.3010 -1.9009
H -2.0572 1.0233 0.9544
H -1.4250 -0.2281 -1.7633
H 0.3549 0.9639 0.3624
H 0.2420 1.3550 -1.3477
H 1.5421 -1.0762 -0.0856
H 2.6805 1.0983 -1.8309
H 4.5988 -0.0280 -0.9752
H 2.2890 2.0875 0.3218
H 4.2776 2.5456 -0.5579
H 2.0668 0.0305 1.7039
H 3.7870 -0.2705 1.5106
H 3.3047 0.8524 3.6951
H 2.5426 2.1943 2.8502
H 4.2744 1.9142 2.6703
H 2.0293 -0.8897 -2.9372
H 0.3040 -0.9284 -2.6823
H 1.0593 -3.1852 -2.9515
H 2.3710 -2.9666 -1.8059
H 0.4535 -4.3130 -0.9556
H 0.8974 -2.9872 0.0743
H -1.3183 -2.5533 -1.9521
H -1.6419 -3.5623 -0.5734
H -2.4869 -1.5760 0.0112
H -0.6418 -3.7416 1.6837
H -1.0837 -2.8176 3.1319
H -2.3037 -3.2099 1.8893
H -2.6433 3.9982 2.2404
H -1.9314 3.2750 0.8353

Rotational constants (GHz): 0.282, 0.142, 0.120